## Reaction energies (calculated, gas phase, 298.15 K, ±3 kJ/mol)

{"reaction": "COC(=O)CCC(C)Cl + chlorine, ClCl = CC(Cl)CCC(=O)OCCl + hydrogen chloride, Cl", "delta_h_kj_per_mol": -111, "gibbs_energy_of_reaction_kj_per_mol": -109}
{"reaction": "COC(=O)CCC(C)Cl = C=CCCC(=O)OC + hydrogen chloride, Cl", "delta_h_kj_per_mol": 79, "gibbs_energy_of_reaction_kj_per_mol": 33}
{"reaction": "COC(=O)CCC(C)F + methane, C = CCCC(C)F + methyl formate, COC=O", "delta_h_kj_per_mol": 44, "gibbs_energy_of_reaction_kj_per_mol": 34}
{"reaction": "COC(=O)CCC(C)F + chlorine, ClCl = CC(F)CCC(=O)OCCl + hydrogen chloride, Cl", "delta_h_kj_per_mol": -118, "gibbs_energy_of_reaction_kj_per_mol": -114}
{"reaction": "COC(=O)CCC(C)N(C)C + water, O = CC(CCC(=O)O)N(C)C + methanol, CO", "delta_h_kj_per_mol": 21, "gibbs_energy_of_reaction_kj_per_mol": 18}
{"reaction": "COC(=O)CCC(C)N(C)C + methane, C = CCCC(=O)OC + CCN(C)C", "delta_h_kj_per_mol": 22, "gibbs_energy_of_reaction_kj_per_mol": 8}